A relaxed molecule: calculated positions (Å); atoms in no particular order

19
C7H8O4
C 0.526 0.332 0.242
C 0.354 1.476 -2.010
O -1.792 0.775 0.189
H 1.326 1.065 0.344
H -1.764 -0.961 -0.913
H 0.129 -0.859 2.797
H 0.444 -0.617 -1.737
O -0.746 1.277 2.101
H -2.058 0.542 -1.824
H -0.156 1.531 -2.988
O -0.064 -1.963 0.981
O 1.099 2.353 -1.653
C 0.976 -1.003 0.770
H 1.344 -2.223 2.554
C 0.033 0.239 -1.197
C -1.480 0.083 -1.024
C -0.700 0.850 0.986
C 0.684 -1.487 2.115
H 1.848 -1.408 0.266

SMILES: O=C[C@@H]1COC(=O)[C@H]1[C@H]1CO1